Conformers (calculated, isolated molecules, atoms numbered as in the SMILES, hydrogens last, from a machine-learned potential, ±0.4 kJ/mol)

NC(=O)[C@H]1C[C@H]([C@@H](N)OC(F)(F)F)CO1

conformer	shape	ΔE (kJ/mol)
1	H16-N1-C2-O3 7°; N1-C2-C4-C5 -125°; C5-C6-C7-N8 63°; C6-C7-N8-H23 57°; C6-C7-O9-C10 145°	0.0
2	H16-N1-C2-O3 7°; N1-C2-C4-C5 -125°; C5-C6-C7-N8 179°; C6-C7-N8-H23 60°; C6-C7-O9-C10 143°	5.0
3	H16-N1-C2-O3 7°; N1-C2-C4-C5 -123°; C5-C6-C7-N8 -55°; C6-C7-N8-H23 -174°; C6-C7-O9-C10 141°	7.0

NC(=O)[C@H]1C[C@@H]([C@@H](N)OC(F)(F)F)CO1

conformer	shape	ΔE (kJ/mol)
1	H16-N1-C2-O3 170°; N1-C2-C4-C5 -117°; C5-C6-C7-N8 177°; C6-C7-N8-H23 -179°; C6-C7-O9-C10 146°	0.0
2	H16-N1-C2-O3 7°; N1-C2-C4-C5 -115°; C5-C6-C7-N8 175°; C6-C7-N8-H23 -178°; C6-C7-O9-C10 145°	0.9
3	H16-N1-C2-O3 -179°; N1-C2-C4-C5 -137°; C5-C6-C7-N8 53°; C6-C7-N8-H23 -180°; C6-C7-O9-C10 145°	1.5
4	H16-N1-C2-O3 -166°; N1-C2-C4-C5 -141°; C5-C6-C7-N8 -65°; C6-C7-N8-H23 -176°; C6-C7-O9-C10 141°	3.7
5	H16-N1-C2-O3 5°; N1-C2-C4-C5 -115°; C5-C6-C7-N8 -65°; C6-C7-N8-H23 60°; C6-C7-O9-C10 140°	3.7

NC(=O)[C@H]1C[C@H](/C=C(/Cl)c2csnn2)CC[C@H](N)CN1

conformer	shape	ΔE (kJ/mol)
1	H21-N1-C2-O3 -165°; N1-C2-C4-C5 -117°; C5-C6-C7-C8 87°; C7-C8-C10-C11 -141°; C16-C17-N18-H34 -58°	0.0
2	H21-N1-C2-O3 -175°; N1-C2-C4-C5 -113°; C5-C6-C7-C8 112°; C7-C8-C10-C11 -63°; C16-C17-N18-H34 -57°	3.9
3	H21-N1-C2-O3 174°; N1-C2-C4-C5 42°; C5-C6-C7-C8 92°; C7-C8-C10-C11 157°; C16-C17-N18-H34 44°	4.1
4	H21-N1-C2-O3 7°; N1-C2-C4-C5 56°; C5-C6-C7-C8 136°; C7-C8-C10-C11 -156°; C16-C17-N18-H34 -56°; hydrogen bond N20-H···O3 2.07 Å	9.1
5	H21-N1-C2-O3 174°; N1-C2-C4-C5 -129°; C5-C6-C7-C8 141°; C7-C8-C10-C11 -160°; C16-C17-N18-H34 -56°	10.2

NC(=O)[C@H]1C[C@H](/C=C(/Cl)c2csnn2)CC[C@@H](N)CN1

conformer	shape	ΔE (kJ/mol)
1	H21-N1-C2-O3 4°; N1-C2-C4-C5 38°; C5-C6-C7-C8 93°; C7-C8-C10-C11 155°; C16-C17-N18-H34 -176°	0.0
2	H21-N1-C2-O3 -1°; N1-C2-C4-C5 40°; C5-C6-C7-C8 94°; C7-C8-C10-C11 154°; C16-C17-N18-H34 65°	1.2
3	H21-N1-C2-O3 -3°; N1-C2-C4-C5 -104°; C5-C6-C7-C8 144°; C7-C8-C10-C11 -165°; C16-C17-N18-H34 -174°	6.7
4	H21-N1-C2-O3 169°; N1-C2-C4-C5 -4°; C5-C6-C7-C8 109°; C7-C8-C10-C11 152°; C16-C17-N18-H34 64°; hydrogen bond N1-H···N14 2.08 Å	9.2
5	H21-N1-C2-O3 2°; N1-C2-C4-C5 68°; C5-C6-C7-C8 107°; C7-C8-C10-C11 -45°; C16-C17-N18-H34 61°; hydrogen bond N20-H···O3 2.12 Å	16.6

NC(=O)[C@H]1C[C@H](/C=C/c2ccnnn2)CCc2ccncc21

conformer	shape	ΔE (kJ/mol)
1	H23-N1-C2-O3 177°; N1-C2-C4-C5 -157°; C5-C6-C7-C8 112°; C7-C8-C9-C10 178°	0.0
2	H23-N1-C2-O3 177°; N1-C2-C4-C5 -157°; C5-C6-C7-C8 -6°; C7-C8-C9-C10 180°	3.3
3	H23-N1-C2-O3 5°; N1-C2-C4-C5 -157°; C5-C6-C7-C8 -118°; C7-C8-C9-C10 -176°	3.5
4	H23-N1-C2-O3 177°; N1-C2-C4-C5 -157°; C5-C6-C7-C8 118°; C7-C8-C9-C10 5°	4.1
5	H23-N1-C2-O3 5°; N1-C2-C4-C5 -159°; C5-C6-C7-C8 -4°; C7-C8-C9-C10 2°	5.8

NC(=O)[C@H]1C[C@@H](/C=C/c2ccnnn2)CCc2ccncc21

conformer	shape	ΔE (kJ/mol)
1	H23-N1-C2-O3 -11°; N1-C2-C4-C5 159°; C5-C6-C7-C8 7°; C7-C8-C9-C10 -178°	0.0
2	H23-N1-C2-O3 -12°; N1-C2-C4-C5 159°; C5-C6-C7-C8 -117°; C7-C8-C9-C10 -178°	2.0
3	H23-N1-C2-O3 -10°; N1-C2-C4-C5 157°; C5-C6-C7-C8 -115°; C7-C8-C9-C10 2°	2.9
4	H23-N1-C2-O3 0°; N1-C2-C4-C5 -168°; C5-C6-C7-C8 -120°; C7-C8-C9-C10 5°	3.5
5	H23-N1-C2-O3 174°; N1-C2-C4-C5 -34°; C5-C6-C7-C8 -114°; C7-C8-C9-C10 -178°	6.8